# Isomers of C15H15FN2 (computed, isolated molecules, 298.15 K, ±0.3 kcal/mol)

isomer                         enthalpy above the lowest of these (kcal/mol)
CN(/C=C\c1ccc(F)cc1)Cc1ccncc1  3.2
CN(/C=C/c1ccc(F)cc1)Cc1ccncc1  0.0